# Calculated proton affinities (isolated molecules, 298.15 K, from a machine-learned potential, ±0.019 eV)

## C#CC=CCS

ion formed,atom,proton affinity (eV)
C#CC=CC[SH2+],S,8.319

## C#CCC=CCS

ion formed,atom,proton affinity (eV)
C#CCC=CC[SH2+],S,8.307

## CC(=O)NC=CCS

ion formed,atom,proton affinity (eV)
CC(=[OH+])NC=CCS,O,9.244
CC(=O)NC=CC[SH2+],S,8.408